**Isomers of C4H8ClNOS (computed, gas phase, 298.15 K, machine-learned potential, ±0.18 kcal/mol)**

{"isomer": "CO/C(CS)=N/CCl", "enthalpy_above_the_lowest_of_these_kcal_per_mol": 0.0}
{"isomer": "CO/C(CS)=N\\CCl", "enthalpy_above_the_lowest_of_these_kcal_per_mol": 4.4}